# Heats of reaction, computed (gas phase, 298.15 K, ±2 to 5 kJ/mol)

reaction: type; heat of reaction (kJ/mol); ΔG (kJ/mol)
CC(=O)c1ccc2cccc(Cl)c2c1 + CO (methanol) → COC(C)(O)c1ccc2cccc(Cl)c2c1: addition of methanol to the carbonyl group; -29.4; 26.4
CC(=O)c1ccc2cccc(Cl)c2c1 + [H][H] (hydrogen) → CC(O)c1ccc2cccc(Cl)c2c1: hydrogenation of the C=O bond; -51.0; -14.3
COc1ccc2nc(CO)[nH]c2c1 + O[N+](=O)[O-] (nitric acid) → COc1cc([N+](=O)[O-])c2nc(CO)[nH]c2c1 + O (water): nitration of the aromatic ring with nitric acid; -110.0; -105.5
COc1ccc2nc(CO)[nH]c2c1 + C (methane) → CO (methanol) + COc1ccc2nc(C)[nH]c2c1: exchange of groups with methane; 19.8; 10.1
N=C(S)CC(N)=O + ClCl (chlorine) → N=C(S)C(Cl)C(N)=O + Cl (hydrogen chloride): chlorination of a saturated carbon; -95.9; -92.9
N=C(S)CC(N)=O + C (methane) → CC(=N)S + CC(N)=O (acetamide): exchange of groups with methane; 12.0; -3.1
COc1cccc(NCC(F)(F)F)c1 + O[N+](=O)[O-] (nitric acid) → COc1cc(NCC(F)(F)F)cc([N+](=O)[O-])c1 + O (water): nitration of the aromatic ring with nitric acid; -130.2; -123.4
COc1cccc(NCC(F)(F)F)c1 + O[N+](=O)[O-] (nitric acid) → COc1ccc([N+](=O)[O-])c(NCC(F)(F)F)c1 + O (water): nitration of the aromatic ring with nitric acid; -140.5; -132.7
CC(=O)N(C(=O)CC(=O)O)c1ccc2[nH]cnc2c1C(F)(F)F + ClCl (chlorine) → CC(=O)N(C(=O)CC(=O)O)c1ccc2[nH]c(Cl)nc2c1C(F)(F)F + Cl (hydrogen chloride): chlorination of the aromatic ring; -115.4; -113.7
CC(=O)N(C(=O)CC(=O)O)c1ccc2[nH]cnc2c1C(F)(F)F + ClCl (chlorine) → CC(=O)N(C(=O)CC(=O)O)c1cc(Cl)c2[nH]cnc2c1C(F)(F)F + Cl (hydrogen chloride): chlorination of the aromatic ring; -113.8; -112.6
N#CCOCBr + ClCl (chlorine) → N#CC(Cl)OCBr + Cl (hydrogen chloride): chlorination of a saturated carbon; -105.3; -102.7
N#CCOCBr + C (methane) → CC#N (acetonitrile) + COCBr: exchange of groups with methane; -6.7; -12.5
O=C(COC(F)(F)F)C1CCCS1 + C (methane) → CC1CCCS1 + O=CCOC(F)(F)F: exchange of groups with methane; 40.4; 26.6
O=C(COC(F)(F)F)C1CCCS1 + NO (hydroxylamine) → ON=C(COC(F)(F)F)C1CCCS1 + O (water): oxime formation; -47.1; -38.8